**Geometry, computed (isolated molecules, Å, at the energy minimum)**

O=[N+]([O-])[C@@]1([C@@H](O)c2ccnnn2)O[C@H]2SCNC[C@@H]21, C9H11N5O4S:

Rotational constants (GHz): 0.654, 0.257, 0.223

30
C9H11N5O4S
O 2.523 0.640 2.016
N 2.016 0.473 0.919
O 2.593 0.092 -0.087
C 0.519 0.671 0.838
C -0.123 -0.487 1.625
O -1.515 -0.374 1.550
C 0.346 -1.828 1.103
C 1.548 -2.427 1.440
C 1.781 -3.641 0.832
N 0.912 -4.197 -0.024
N -0.217 -3.579 -0.296
N -0.504 -2.412 0.259
O 0.174 1.943 1.379
C -0.706 2.162 0.243
S -0.791 3.704 -0.671
C -1.775 2.753 -1.955
N -1.192 1.574 -2.539
C -0.856 0.476 -1.621
C 0.014 1.087 -0.544
H 0.192 -0.361 2.663
H -1.807 -1.050 0.920
H 2.250 -1.976 2.127
H 2.678 -4.215 1.012
H -1.715 1.875 0.538
H -2.714 2.482 -1.473
H -1.979 3.482 -2.734
H -0.383 1.821 -3.094
H -1.780 0.069 -1.211
H -0.362 -0.309 -2.188
H 0.872 1.551 -1.030

O=[N+]([O-])[C@@]1(/C=N/O)CC[C@@H](/N=C\c2nncs2)CNC1, C10H14N6O3S:

Rotational constants (GHz): 0.560, 0.159, 0.140

34
C10H14N6O3S
O 0.784 0.007 -3.803
N 1.486 0.549 -2.972
O 2.688 0.738 -3.084
C 0.837 1.068 -1.681
C 1.051 2.557 -1.722
N 0.109 3.347 -1.396
O 0.543 4.673 -1.451
C -0.632 0.678 -1.635
C -0.958 -0.790 -1.361
C -0.594 -1.216 0.060
N -1.461 -2.315 0.465
C -1.853 -2.449 1.667
C -1.577 -1.604 2.848
N -0.610 -0.736 2.991
N -0.621 -0.122 4.207
C -1.594 -0.546 4.961
S -2.587 -1.740 4.247
C 0.845 -1.728 0.178
N 1.747 -0.967 -0.672
C 1.682 0.473 -0.540
H 2.034 2.928 -1.998
H -0.243 5.161 -1.197
H -1.078 1.291 -0.850
H -1.094 0.989 -2.569
H -0.489 -1.448 -2.091
H -2.037 -0.903 -1.471
H -0.719 -0.362 0.730
H -2.506 -3.294 1.876
H -1.760 -0.172 5.958
H 1.125 -1.703 1.238
H 0.864 -2.764 -0.162
H 2.693 -1.298 -0.574
H 2.683 0.895 -0.604
H 1.240 0.805 0.405

O=[N+]([O-])[C@@]1(/C=N\O)CC[C@@H](/N=C/c2nncs2)CNC1, C10H14N6O3S:

Rotational constants (GHz): 0.982, 0.112, 0.108

34
C10H14N6O3S
O 1.306 2.703 3.073
N 1.428 1.569 2.642
O 2.488 1.040 2.356
C 0.124 0.808 2.372
C -0.805 1.056 3.533
N -0.563 0.855 4.769
O 0.743 0.400 4.962
C -0.469 1.447 1.112
C 0.161 0.998 -0.207
C -0.525 -0.237 -0.792
N 0.018 -0.477 -2.118
C -0.797 -0.467 -3.093
C -0.322 -0.696 -4.454
N -1.128 -0.714 -5.480
N -0.471 -0.944 -6.655
C 0.810 -1.088 -6.469
S 1.333 -0.959 -4.842
C -0.307 -1.509 0.023
N -0.647 -1.328 1.429
C 0.417 -0.689 2.194
H -1.805 1.412 3.328
H 0.813 0.355 5.918
H -0.392 2.528 1.230
H -1.530 1.199 1.103
H 1.232 0.814 -0.100
H 0.058 1.802 -0.936
H -1.605 -0.037 -0.837
H -1.870 -0.290 -2.995
H 1.492 -1.275 -7.283
H 0.737 -1.821 -0.110
H -0.943 -2.292 -0.390
H -0.864 -2.222 1.839
H 1.384 -0.794 1.701
H 0.500 -1.147 3.176

O=[N+]([O-])[C@@]1(/C=N\O)SCCC[C@@H](OC(F)(F)F)S1, C7H9F3N2O4S2:

Rotational constants (GHz): 0.562, 0.253, 0.217

27
C7H9F3N2O4S2
O -2.080 0.814 2.601
N -1.169 1.458 2.131
O -1.027 2.666 2.184
C -0.092 0.715 1.285
C 1.280 1.203 1.687
N 1.738 1.297 2.873
O 0.802 0.902 3.821
S -0.144 -1.053 1.526
C -1.597 -1.567 0.566
C -1.251 -2.077 -0.827
C -0.912 -1.020 -1.875
C 0.149 -0.024 -1.444
O 0.621 0.627 -2.632
C 1.954 0.771 -2.717
F 2.227 1.429 -3.824
F 2.474 1.437 -1.682
F 2.581 -0.411 -2.759
S -0.525 1.310 -0.389
H 1.956 1.494 0.897
H 1.249 1.080 4.652
H -2.025 -2.373 1.160
H -2.317 -0.752 0.560
H -2.103 -2.648 -1.201
H -0.420 -2.779 -0.740
H -1.803 -0.463 -2.165
H -0.537 -1.525 -2.767
H 0.971 -0.511 -0.921

O=[N+]([O-])[C@@]1(/C=N\O)SCCC[C@H](OC(F)(F)F)S1, C7H9F3N2O4S2:

Rotational constants (GHz): 0.596, 0.256, 0.221

27
C7H9F3N2O4S2
O 2.649 0.223 0.116
N 2.121 1.305 -0.057
O 2.654 2.296 -0.513
C 0.594 1.420 0.225
C 0.314 2.801 0.776
N 0.872 3.333 1.790
O 1.816 2.479 2.352
S -0.228 1.383 -1.382
C 0.535 -0.023 -2.223
C -0.033 -1.389 -1.885
C 0.219 -1.889 -0.469
C -0.592 -1.227 0.641
O -1.938 -1.039 0.165
C -2.906 -1.469 0.986
F -2.862 -0.899 2.192
F -4.070 -1.194 0.431
F -2.840 -2.793 1.191
S 0.069 0.231 1.479
H -0.438 3.404 0.287
H 2.173 2.997 3.077
H 1.615 0.017 -2.082
H 0.346 0.207 -3.272
H 0.428 -2.105 -2.569
H -1.103 -1.397 -2.091
H -0.054 -2.945 -0.444
H 1.274 -1.814 -0.209
H -0.617 -1.914 1.489

O=[N+]([O-])C1(/C=N/c2nnco2)CCNCC1, C8H11N5O3:

Rotational constants (GHz): 0.885, 0.336, 0.285

27
C8H11N5O3
O -2.132 -0.494 -2.802
N -1.804 0.230 -1.880
O -2.256 1.345 -1.664
C -0.719 -0.279 -0.933
C -0.711 0.684 0.222
N 0.346 1.320 0.538
C 0.266 2.089 1.683
N -0.489 1.957 2.724
N -0.114 2.982 3.597
C 0.828 3.621 2.998
O 1.140 3.115 1.783
C -1.128 -1.671 -0.449
C 0.037 -2.346 0.278
N 1.247 -2.426 -0.523
C 1.668 -1.108 -0.975
C 0.583 -0.331 -1.727
H -1.634 0.774 0.795
H 1.373 4.479 3.345
H -2.003 -1.597 0.202
H -1.408 -2.259 -1.323
H -0.260 -3.350 0.577
H 0.278 -1.798 1.192
H 1.087 -3.029 -1.321
H 2.536 -1.220 -1.623
H 1.985 -0.539 -0.102
H 0.365 -0.834 -2.670
H 0.921 0.683 -1.942